**Geometry (calculated, gas phase, Å, at the energy minimum)**

51
C17H27BCl2F2O2
H -0.05 -0.18 -3.64
B 2.43 -0.23 -4.93
C 0.55 -0.75 -0.92
O 3.60 -0.54 -5.56
C -2.56 -0.89 2.72
C -1.36 0.41 0.37
H -0.94 0.61 -1.73
C -1.63 0.30 2.90
H 2.22 0.45 -0.29
H -3.26 -0.93 3.56
C 0.09 -1.64 -2.08
H 1.81 1.15 -2.60
H 0.46 1.60 5.30
C -2.29 -0.79 0.25
C 2.36 0.21 -2.43
H -3.97 -1.67 1.28
C -0.37 0.48 -0.80
H -1.71 -1.72 0.27
C 0.18 2.35 3.30
H 4.12 -1.19 -5.09
H 0.23 1.39 -0.71
H -0.99 -1.74 -2.04
H 0.21 -1.82 -4.21
F -0.97 3.09 3.61
F 2.85 -1.38 -0.77
H -0.42 2.60 1.28
H -1.99 1.31 0.30
C 0.51 -1.11 -3.45
H 1.01 3.05 3.39
C 2.01 -0.31 -1.05
H 1.97 0.98 -6.37
C -0.65 0.49 1.73
C -3.30 -0.82 1.39
H 2.56 -1.72 -3.32
H -2.26 1.20 2.94
H 3.42 0.46 -2.44
H 0.49 -1.34 -0.00
H -1.59 0.52 5.04
H 0.07 -0.33 1.80
Cl -0.29 -1.37 4.67
H -1.98 -1.81 2.75
Cl 0.69 -3.32 -1.88
H 1.10 1.75 1.48
C 2.00 -0.80 -3.53
H -2.80 -0.75 -0.71
H 1.22 0.67 4.02
O 1.60 0.67 -5.54
C 0.09 1.83 1.87
C -0.89 0.28 4.24
C 0.32 1.22 4.29
H -3.92 0.08 1.35

Structure: OB(O)[C@@H]1C[C@@H](Cl)[C@H](C[C@H]2CCC[C@@H]3[C@@H]2C[C@@H](F)C[C@@H]3Cl)[C@@H](F)C1